Conformers (calculated, isolated molecules, atoms numbered as in the SMILES, hydrogens last, ±0.4 kJ/mol)

Fc1ccc([C@H]2CC[C@@H]2C(F)(F)F)cc1

conformer: shape | ΔE (kJ/mol)
1: C4-C5-C6-C7 -47°; C8-C9-C10-F11 -172° | 0.0
2: C4-C5-C6-C7 -136°; C8-C9-C10-F11 -55° | 1.0
3: C4-C5-C6-C7 -28°; C8-C9-C10-F11 71° | 6.2

Fc1ccc([C@H]2CC[C@H]2C(F)F)cc1

1: C4-C5-C6-C7 156°; C8-C9-C10-F11 -77° | 0.0
2: C4-C5-C6-C7 -13°; C8-C9-C10-F11 -65° | 0.2
3: C4-C5-C6-C7 -25°; C8-C9-C10-F11 50° | 6.1
4: C4-C5-C6-C7 -21°; C8-C9-C10-F11 39° | 7.0